**Conformers (calculated, gas phase, atoms numbered as in the SMILES, hydrogens last, from a machine-learned potential, ±0.1 kcal/mol)**

**Cc1c2c(cn1P(C)C)CNCC2**

conformer: shape; relative energy (kcal/mol)
- 1: C5-N6-P7-C8 52°; 0.00
- 2: C5-N6-P7-C8 50°; 0.23
- 3: C5-N6-P7-C8 115°; 1.78

**Cc1c2ccccc2cc2ccc(CN)cc12**

conformer: shape | relative energy (kcal/mol)
- 1: C12-C13-C14-N15 55°; C13-C14-N15-H30 65° | 0.00
- 2: C12-C13-C14-N15 -70°; C13-C14-N15-H30 61° | 0.10
- 3: C12-C13-C14-N15 167°; C13-C14-N15-H30 173° | 0.21
- 4: C12-C13-C14-N15 -179°; C13-C14-N15-H30 -60° | 0.28

**Cc1c[nH]c([C@@H](C)CC(=O)Oc2ncsn2)c1/C=C/NO**

- 1: N4-C5-C6-C7 -29°; C5-C6-C8-C9 84°; C6-C8-C9-O10 53°; C8-C9-O11-C12 -175°; C9-O11-C12-N13 -62°; hydrogen bond O21-H···N13 2.06 Å | 0.00
- 2: N4-C5-C6-C7 -25°; C5-C6-C8-C9 155°; C6-C8-C9-O10 76°; C8-C9-O11-C12 -48°; C9-O11-C12-N13 147°; hydrogen bond O21-H···N13 1.97 Å | 0.20
- 3: N4-C5-C6-C7 117°; C5-C6-C8-C9 61°; C6-C8-C9-O10 27°; C8-C9-O11-C12 -176°; C9-O11-C12-N13 81° | 1.47
- 4: N4-C5-C6-C7 -41°; C5-C6-C8-C9 63°; C6-C8-C9-O10 -109°; C8-C9-O11-C12 173°; C9-O11-C12-N13 -73°; hydrogen bond N20-H···N16 2.25 Å | 1.51
- 5: N4-C5-C6-C7 48°; C5-C6-C8-C9 -64°; C6-C8-C9-O10 -9°; C8-C9-O11-C12 -180°; C9-O11-C12-N13 99°; hydrogen bond O21-H···N13 2.01 Å | 2.95

**Cc1c[nH]c([C@@H](Cc2ccccc2)C(C)C)c1C**

- 1: N4-C5-C6-C7 104°; C5-C6-C7-C8 -58°; C6-C7-C8-C9 90°; C5-C6-C14-C15 55° | 0.00
- 2: N4-C5-C6-C7 103°; C5-C6-C7-C8 -60°; C6-C7-C8-C9 86°; C5-C6-C14-C15 53° | 0.01
- 3: N4-C5-C6-C7 -43°; C5-C6-C7-C8 -173°; C6-C7-C8-C9 70°; C5-C6-C14-C15 -59° | 0.31
- 4: N4-C5-C6-C7 89°; C5-C6-C7-C8 61°; C6-C7-C8-C9 89°; C5-C6-C14-C15 174° | 0.88
- 5: N4-C5-C6-C7 -40°; C5-C6-C7-C8 -56°; C6-C7-C8-C9 -21°; C5-C6-C14-C15 -58° | 1.19

**Cc1c[nH]c(N[C@@H](N)/N=N/[C@@H]2[C@@H](Br)[C@H](C(=O)O)O[C@@]2(O)NO)n1**

- 1: N4-C5-N6-C7 68°; C5-N6-C7-N8 176°; N6-C7-N8-H31 180°; N6-C7-N9-N10 145°; N9-N10-C11-C12 -7° | 0.00
- 2: N4-C5-N6-C7 -63°; C5-N6-C7-N8 127°; N6-C7-N8-H31 50°; N6-C7-N9-N10 -127°; N9-N10-C11-C12 21°; hydrogen bond O17-H···N23 1.77 Å; hydrogen bond O20-H···O22 2.09 Å | 0.05
- 3: N4-C5-N6-C7 139°; C5-N6-C7-N8 173°; N6-C7-N8-H31 -54°; N6-C7-N9-N10 -24°; N9-N10-C11-C12 -149°; hydrogen bond N4-H···O16 2.07 Å; hydrogen bond O17-H···O18 1.91 Å | 0.41
- 4: N4-C5-N6-C7 -43°; C5-N6-C7-N8 76°; N6-C7-N8-H31 57°; N6-C7-N9-N10 134°; N9-N10-C11-C12 -60°; hydrogen bond N4-H···N8 2.28 Å; hydrogen bond O20-H···N10 2.16 Å | 2.81
- 5: N4-C5-N6-C7 -40°; C5-N6-C7-N8 75°; N6-C7-N8-H31 175°; N6-C7-N9-N10 -172°; N9-N10-C11-C12 -11°; hydrogen bond N4-H···N8 2.27 Å | 3.57

**Cc1c[nH]c(N[C@@H](N)/N=N/[C@@H]2[C@H](Br)[C@H](C(=O)O)O[C@]2(O)NO)n1**

- 1: N4-C5-N6-C7 -42°; C5-N6-C7-N8 71°; N6-C7-N8-H31 -177°; N6-C7-N9-N10 104°; N9-N10-C11-C12 -150°; hydrogen bond N4-H···N8 2.26 Å; hydrogen bond N6-H···O22 2.14 Å; hydrogen bond O17-H···O18 2.15 Å; hydrogen bond O17-H···O22 2.07 Å | 0.00
- 2: N4-C5-N6-C7 66°; C5-N6-C7-N8 -51°; N6-C7-N8-H31 -162°; N6-C7-N9-N10 123°; N9-N10-C11-C12 -86°; hydrogen bond O20-H···O22 2.23 Å; hydrogen bond O22-H···O16 2.07 Å | 2.63
- 3: N4-C5-N6-C7 174°; C5-N6-C7-N8 68°; N6-C7-N8-H31 179°; N6-C7-N9-N10 -50°; N9-N10-C11-C12 -122°; hydrogen bond O22-H···N8 2.18 Å; hydrogen bond O22-H···N10 2.21 Å | 4.30
- 4: N4-C5-N6-C7 71°; C5-N6-C7-N8 175°; N6-C7-N8-H31 -179°; N6-C7-N9-N10 144°; N9-N10-C11-C12 -85°; hydrogen bond O20-H···O22 2.11 Å | 4.32
- 5: N4-C5-N6-C7 43°; C5-N6-C7-N8 -69°; N6-C7-N8-H31 -63°; N6-C7-N9-N10 120°; N9-N10-C11-C12 88°; hydrogen bond N4-H···N8 2.25 Å; hydrogen bond O17-H···O18 1.98 Å | 4.51